Isomers, calculated (gas phase, 298.15 K, from a machine-learned potential, ±0.015 eV):

C9H13N7O3:

isomer                                      ΔH relative to the lowest isomer listed (eV)
CCOc1nc(/C(=N\O)C(N)=O)c2c(n1)[C@@H](NN)N2  0.000
CCOc1nc(/C(=N/O)C(N)=O)c2c(n1)[C@@H](NN)N2  0.432

C7H9NO:

isomer                  ΔH relative to the lowest isomer listed (eV)
c1nc2c(o1)CCCC2         0.000
c1cc2c([nH]1)CCCO2      0.478
c1occ2c1CCCN2           0.753
c1onc2c1CCCC2           1.081
C=C[C@@H]1COC[C@H]1C#N  1.204
Cc1cccc(NO)c1           1.329
C#C[C@@H]1NCC[C@H]1C=O  2.257
CCc1noc2c1CC2           3.019